# Enthalpies of isomers (computed, gas phase, 298.15 K, ±3 kJ/mol)

## C13H15N3O4S2

isomer: relative enthalpy (kJ/mol)
NS(=O)(=O)[C@](O)(CO)c1cccc(CSc2cccnn2)c1: 102
C[C@](CS(=O)(=O)c1cccnc1)(c1ccccn1)S(N)(=O)=O: 54
NS(=O)(=O)[C@H]1Cc2nc[nH]c2C[C@@H]1S(=O)(=O)c1ccccc1: 0

## C7H11FN2O2

CC(=O)N[C@H]1CCN(F)C(=O)C1: 118
CC(=O)NN1CC[C@H](F)CC1=O: 0